A distorted molecule: calculated positions (nm) and forces (kJ/mol/nm, ±9); atoms in the order of the SMILES, hydrogens last

# CN(C)/C=C/Cc1ccccc1

Energy above the relaxed shape: 397.7 kJ/mol

atom x y z Fx Fy Fz
C1 -0.2748 -0.2915 -0.0479 -1044 -1226 -5506
N2 -0.1541 -0.2248 -0.0721 2273 -1052 261
C3 -0.0361 -0.3170 -0.0841 -2889 -1231 -465
C4 -0.1358 -0.1252 0.0183 -5420 712 -2643
C5 -0.0282 -0.0770 0.0596 4908 4370 4097
C6 -0.0280 0.0620 0.1411 5212 -2510 -1835
C7 0.0832 0.1640 0.0641 -5590 -3664 4317
C8 0.0640 0.1869 -0.0676 -2508 -4334 42
C9 0.1455 0.2695 -0.1217 5383 7177 -6257
C10 0.2408 0.3530 -0.0520 -3974 -5617 4508
C11 0.2420 0.3157 0.0929 2711 4802 -2575
C12 0.1587 0.2289 0.1562 927 1411 -6446
H13 -0.2836 -0.3534 0.0320 -13 -1658 2576
H14 -0.3581 -0.2278 -0.0593 -796 1163 573
H15 -0.2932 -0.3532 -0.1450 269 256 1620
H16 -0.0829 -0.3866 -0.1649 1531 400 1530
H17 -0.0142 -0.3673 0.0178 -127 543 -1697
H18 0.0481 -0.2659 -0.1273 302 194 138
H19 -0.2294 -0.0624 0.0183 877 -546 705
H20 0.0711 -0.1214 0.0542 -343 -98 -200
H21 -0.1236 0.0986 0.1536 -1807 989 152
H22 0.0247 0.0383 0.2382 -935 425 -722
H23 0.0041 0.1156 -0.1309 290 1017 968
H24 0.1483 0.2983 -0.2387 -511 -1133 2427
H25 0.3077 0.4199 -0.0879 1588 1756 -1255
H26 0.3099 0.3876 0.1440 -346 -967 326
H27 0.1676 0.2116 0.2505 31 -1180 5357